**Calculated bond lengths and angles (gas phase, atoms numbered as in the SMILES, hydrogens last)**

C=CCCC(=O)[C@@H](O)C1CC1

bond: length (Å)
C1=C2: 1.332
C2-C3: 1.497
C3-C4: 1.526
C4-C5: 1.507
C5=O6: 1.214
C5-C7: 1.522
C7-O8: 1.401
C7-C9: 1.516
C9-C10: 1.501
C10-C11: 1.505
C11-C9: 1.498

angle: value (degrees)
C1-C2-C3: 124.1
C2-C3-C4: 112.3
C3-C4-C5: 113.4
C4-C5-O6: 122.6
C4-C5-C7: 118.2
O6-C5-C7: 119.2
C5-C7-O8: 109.4
C5-C7-C9: 110.4
O8-C7-C9: 111.5
C7-C9-C10: 119.2
C7-C9-C11: 119.4
C10-C9-C11: 60.2
C9-C10-C11: 59.8
C10-C11-C9: 60.0

C=CCCC(=O)[C@@H](O)[C@@H]1CO1

bond: length (Å)
C1=C2: 1.332
C2-C3: 1.501
C3-C4: 1.520
C4-C5: 1.507
C5=O6: 1.213
C5-C7: 1.525
C7-O8: 1.399
C7-C9: 1.512
C9-C10: 1.457
C10-O11: 1.435
O11-C9: 1.429

angle: value (degrees)
C1-C2-C3: 126.5
C2-C3-C4: 114.8
C3-C4-C5: 112.9
C4-C5-O6: 123.2
C4-C5-C7: 118.3
O6-C5-C7: 118.5
C5-C7-O8: 110.1
C5-C7-C9: 110.0
O8-C7-C9: 109.3
C7-C9-C10: 120.4
C7-C9-O11: 116.3
C10-C9-O11: 59.6
C9-C10-O11: 59.2
C10-O11-C9: 61.2

CC#C[C@@H](O)C(=O)CN(C)C

bond: length (Å)
C1-C2: 1.459
C2#C3: 1.206
C3-C4: 1.469
C4-O5: 1.409
C4-C6: 1.541
C6=O7: 1.206
C6-C8: 1.519
C8-N9: 1.457
N9-C10: 1.458
N9-C11: 1.457

angle: value (degrees)
C1-C2-C3: 179.2
C2-C3-C4: 178.9
C3-C4-O5: 113.3
C3-C4-C6: 109.1
O5-C4-C6: 112.2
C4-C6-O7: 120.9
C4-C6-C8: 117.2
O7-C6-C8: 121.9
C6-C8-N9: 112.5
C8-N9-C10: 110.5
C8-N9-C11: 110.3
C10-N9-C11: 110.1